**Computed acidities of O=C(C=CO)CO (isolated molecules, 298.15 K, ±1.8 kJ/mol)**

ion formed: atom | deprotonation enthalpy (kJ/mol)
O=C(C=C[O-])CO: O | 1394
O=C(C=CO)[CH-]O: C | 1468